Tautomers, computed (gas phase, 298.15 K, from a machine-learned potential, ±1.5 kJ/mol):

tautomer A: tautomer B, ΔH (A to B) (kJ/mol), ΔG (A to B) (kJ/mol)
- CN(C)C(C=O)CO: CN(C)C(=CO)CO, 16.2, 16.3
- C=CCC(CF)=NO: C=CCC(CF)N=O, 70.9, 68.5
- NC(=O)CNCCO: N=C(O)CNCCO, 54.8, 52.1
- NC(=O)CNCCO: NC(O)=CNCCO, 91.5, 89.0
- CC#CNC(N)=O: CC#CN=C(N)O, 39.3, 41.5
- CC#CNC(N)=O: CC#CNC(=N)O, 63.9, 64.4
- O=NC(F)CC1CCC1: ON=C(F)CC1CCC1, -74.6, -74.4
- O=CC1CCCC1S: OC=C1CCCC1S, 19.7, 22.7
- CCCC(=O)OCBr: CCC=C(O)OCBr, 105.8, 104.1
- O=CC1CCN(CO)C1: OC=C1CCN(CO)C1, 31.4, 31.8
- CC(=O)CC#C[N+](=O)[O-]: C=C(O)CC#C[N+](=O)[O-], 43.5, 45.9
- CC(=O)CC#C[N+](=O)[O-]: CC(O)=CC#C[N+](=O)[O-], 2.9, 4.8
- N=CCCCO: NC=CCCO, 5.4, 5.0
- COc1ncnc(O)n1: COc1ncnc(=O)[nH]1, 1.3, -0.4
- COc1ncnc(O)n1: COc1nc[nH]c(=O)n1, -3.3, -4.0
- COc1ncnc(O)n1: COc1nc(=O)nc[nH]1, 34.0, 30.4
- NC1COC(C(=O)O)C1: NC1COC(=C(O)O)C1, 106.4, 99.4